## Enthalpies of isomers, calculated (isolated molecules, 298.15 K)

### C6H12O2Si (±0.19 kcal/mol)

{"isomer": "O=CC[C@H]([SiH3])C[C@H]1CO1", "relative_enthalpy_kcal_per_mol": 0.3}
{"isomer": "O=CC[C@H]([SiH3])C[C@@H]1CO1", "relative_enthalpy_kcal_per_mol": 0.0}

### C14H14N2O (±0.7 kcal/mol)

{"isomer": "Nc1ccc(N2C[C@H]2Oc2ccccc2)cc1", "relative_enthalpy_kcal_per_mol": 55.0}
{"isomer": "CC(=O)N[C@H]1C[C@@H]1/C=C\\c1ccc(C#N)cc1", "relative_enthalpy_kcal_per_mol": 43.2}
{"isomer": "N#Cc1cccn1CCOCc1ccccc1", "relative_enthalpy_kcal_per_mol": 42.4}
{"isomer": "N#C[C@](N)(CCc1ccccc1)c1ccco1", "relative_enthalpy_kcal_per_mol": 42.2}
{"isomer": "O=C(Cn1ccnc1)c1ccc2c(c1)CCC2", "relative_enthalpy_kcal_per_mol": 24.3}
{"isomer": "CNc1cccc(NC(=O)c2ccccc2)c1", "relative_enthalpy_kcal_per_mol": 11.8}
{"isomer": "CC(=O)Nc1cccnc1Cc1ccccc1", "relative_enthalpy_kcal_per_mol": 7.0}
{"isomer": "NC(=O)c1cccc(Cc2ccc(N)cc2)c1", "relative_enthalpy_kcal_per_mol": 0.0}

### C9H14O2S (±0.2 kcal/mol)

{"isomer": "CO[C@]12CC[C@@H]1[C@H](C(C)=O)CS2", "relative_enthalpy_kcal_per_mol": 19.3}
{"isomer": "CO[C@]12CC[C@@H]1[C@@H](C(C)=O)CS2", "relative_enthalpy_kcal_per_mol": 18.7}
{"isomer": "CO[C@]12CC[C@H]1[C@H](C(C)=O)CS2", "relative_enthalpy_kcal_per_mol": 0.7}
{"isomer": "CO[C@]12CC[C@H]1[C@@H](C(C)=O)CS2", "relative_enthalpy_kcal_per_mol": 0.0}